## Calculated reaction enthalpies from bond strengths (gas phase, 298.15 K, bond dissociation enthalpies in kJ/mol, ±2 kJ/mol)

CCC(C)c1ccc([N+](=O)[O-])cc1 + ClCl -> Cl + CCC(C)c1ccc([N+](=O)[O-])cc1Cl: ΔH -115.9 kJ/mol
  broken: H-C in CCC(C)c1ccc([N+](=O)[O-])cc1 471.6, Cl-Cl in ClCl 242.0
  formed: H-Cl in Cl 431.1, C-Cl in CCC(C)c1ccc([N+](=O)[O-])cc1Cl 398.4

Cc1cccc(-c2ccc(C#N)cc2)c1 + OO -> Cc1cccc(O)c1 + N#Cc1ccc(O)cc1: ΔH -230.4 kJ/mol
  broken: C-C in Cc1cccc(-c2ccc(C#N)cc2)c1 496.6, O-O in OO 209.5
  formed: C-O in Cc1cccc(O)c1 465.8, C-O in N#Cc1ccc(O)cc1 470.7

CSC1CC(N)C(=O)O1 + Cl -> NC1CC(Cl)OC1=O + CS: ΔH 25.7 kJ/mol
  broken: C-S in CSC1CC(N)C(=O)O1 303.7, Cl-H in Cl 431.1
  formed: C-Cl in NC1CC(Cl)OC1=O 348.8, S-H in CS 360.3

CCC(OC)OC + OO -> COO + CCC(O)OC: ΔH -18.4 kJ/mol
  broken: O-C in CCC(OC)OC 373.1, O-O in OO 209.5
  formed: O-O in COO 184.3, C-O in CCC(O)OC 416.7

C=CCCC(=O)O + [H][H] -> C=CC + CC(=O)O: ΔH -43.5 kJ/mol
  broken: C-C in C=CCCC(=O)O 299.3, H-H in [H][H] 435.4
  formed: C-H in C=CC 365.6, C-H in CC(=O)O 412.6